Conformers (computed, gas phase, atoms numbered as in the SMILES, hydrogens last, ±0.1 kcal/mol)

**CN1[C@H](CCO)[C@@H](N)S[C@]1(Cl)CC(C)(C)C**

conformer	shape	relative energy (kcal/mol)
1	N2-C3-C4-C5 163°; C3-C4-C5-O6 63°; C4-C5-O6-H25 -69°; C3-C7-N8-H27 64°; S9-C10-C12-C13 -71°; hydrogen bond O6-H···N8 2.04 Å	0.00
2	N2-C3-C4-C5 163°; C3-C4-C5-O6 64°; C4-C5-O6-H25 -68°; C3-C7-N8-H27 65°; S9-C10-C12-C13 67°; hydrogen bond O6-H···N8 2.01 Å	1.96
3	N2-C3-C4-C5 166°; C3-C4-C5-O6 177°; C4-C5-O6-H25 -180°; C3-C7-N8-H27 65°; S9-C10-C12-C13 -71°	3.51
4	N2-C3-C4-C5 173°; C3-C4-C5-O6 -62°; C4-C5-O6-H25 -67°; C3-C7-N8-H27 62°; S9-C10-C12-C13 -75°	5.26
5	N2-C3-C4-C5 178°; C3-C4-C5-O6 76°; C4-C5-O6-H25 166°; C3-C7-N8-H27 52°; S9-C10-C12-C13 -75°; hydrogen bond N8-H···O6 2.13 Å	5.63

**CN1[C@H](CCO)[C@@H](N)S[C@@]1(Cl)CC(C)(C)C**

conformer	shape	relative energy (kcal/mol)
1	N2-C3-C4-C5 170°; C3-C4-C5-O6 75°; C4-C5-O6-H25 67°; C3-C7-N8-H27 59°; S9-C10-C12-C13 -38°	0.00
2	N2-C3-C4-C5 -60°; C3-C4-C5-O6 62°; C4-C5-O6-H25 -52°; C3-C7-N8-H27 70°; S9-C10-C12-C13 -59°; hydrogen bond O6-H···N2 2.13 Å	2.77
3	N2-C3-C4-C5 57°; C3-C4-C5-O6 -71°; C4-C5-O6-H25 36°; C3-C7-N8-H27 70°; S9-C10-C12-C13 -170°; hydrogen bond O6-H···N2 1.99 Å	2.88
4	N2-C3-C4-C5 176°; C3-C4-C5-O6 -172°; C4-C5-O6-H25 -175°; C3-C7-N8-H27 68°; S9-C10-C12-C13 -60°	3.40

**CN1[C@H](CCO)C[C@H]2OC[C@H](/C=N\O)[C@]21N**

conformer	shape	relative energy (kcal/mol)
1	N2-C3-C4-C5 -52°; C3-C4-C5-O6 -77°; C4-C5-O6-H25 -179°; C10-C11-C12-N13 124°; C12-N13-O14-H33 -178°	0.00
2	N2-C3-C4-C5 66°; C3-C4-C5-O6 -61°; C4-C5-O6-H25 51°; C10-C11-C12-N13 148°; C12-N13-O14-H33 -178°; hydrogen bond O6-H···N2 2.07 Å	2.48
3	N2-C3-C4-C5 171°; C3-C4-C5-O6 -174°; C4-C5-O6-H25 -57°; C10-C11-C12-N13 160°; C12-N13-O14-H33 -176°	2.48
4	N2-C3-C4-C5 75°; C3-C4-C5-O6 -94°; C4-C5-O6-H25 -62°; C10-C11-C12-N13 122°; C12-N13-O14-H33 -180°	2.48
5	N2-C3-C4-C5 -49°; C3-C4-C5-O6 -176°; C4-C5-O6-H25 -176°; C10-C11-C12-N13 142°; C12-N13-O14-H33 -179°	3.05